## Geometry and vibrations (calculated, gas phase, Å, at the energy minimum)

### NC(=O)[C@H]1C[C@H]1/C=C\C1CCC1, C10H15NO

Harmonic vibrations (cm^-1): 22, 36, 58, 94, 126, 179, 197, 245, 272, 336, 345, 369, 428, 531, 558, 584, 630, 646, 738, 771, 780, 794, 822, 840, 871, 913, 930, 938, 948, 985, 1011, 1012, 1040, 1068, 1080, 1103, 1109, 1125, 1139, 1203, 1205, 1225, 1246, 1254, 1256, 1270, 1282, 1287, 1303, 1335, 1370, 1452, 1468, 1482, 1491, 1494, 1517, 1628, 1706, 1760, 3054, 3057, 3067, 3072, 3114, 3117, 3128, 3133, 3148, 3171, 3181, 3190, 3247, 3607, 3745
Zero-point energy: 615.7 kJ/mol
Entropy at 298.15 K (vibrations below 60 cm^-1 counted as 60): 461.4 J/(mol K)
Rotational constants (GHz): 2.153, 0.381, 0.363

27
NC(=O)[C@H]1C[C@H]1/C=C\C1CCC1 C10H15NO
H 0.065 0.577 -3.262
H 0.450 -1.400 1.772
H -0.695 1.320 0.880
H 1.315 2.116 2.108
N 2.261 -0.725 -3.511
H -0.347 1.811 4.525
C 0.021 -0.359 -2.725
C -0.600 -0.283 -1.326
H 1.310 0.625 3.072
C -0.060 -1.087 -0.214
C -0.336 0.626 1.641
H 3.089 -1.291 -3.566
H -0.942 0.710 -1.072
H 2.360 0.271 -3.543
C -1.315 0.637 2.845
H 0.263 -2.087 -0.475
C 1.155 -1.297 -2.956
C -1.330 -0.948 -2.453
C -0.497 1.797 3.448
C 0.047 -0.686 1.059
C 0.682 1.353 2.557
O 1.107 -2.484 -2.693
H -0.888 2.763 3.131
H -2.372 0.794 2.637
H -2.190 -0.452 -2.874
H -1.197 -0.274 3.432
H -1.356 -2.028 -2.435

### NC(=O)[C@H]1C[C@@H]1/C=C/C1CCC1, C10H15NO

Harmonic vibrations (cm^-1): 31, 53, 62, 79, 115, 158, 201, 210, 228, 277, 337, 386, 417, 467, 498, 561, 620, 640, 754, 781, 793, 808, 834, 892, 898, 913, 938, 951, 963, 986, 988, 1002, 1040, 1073, 1079, 1101, 1114, 1143, 1157, 1204, 1209, 1225, 1246, 1256, 1257, 1264, 1274, 1284, 1296, 1326, 1348, 1415, 1454, 1482, 1491, 1496, 1517, 1627, 1719, 1759, 3050, 3054, 3059, 3068, 3114, 3118, 3120, 3125, 3133, 3147, 3171, 3179, 3249, 3610, 3750
Zero-point energy: 614.0 kJ/mol
Entropy at 298.15 K (vibrations below 60 cm^-1 counted as 60): 470.0 J/(mol K)
Rotational constants (GHz): 2.590, 0.306, 0.292

27
NC(=O)[C@H]1C[C@@H]1/C=C/C1CCC1 C10H15NO
H 2.927 2.783 -0.423
C -1.268 -1.978 1.603
H 1.965 3.612 -3.087
H 0.485 -3.036 2.400
C 0.666 0.453 -0.479
C -0.010 -1.509 0.886
H 2.757 1.638 -1.768
C -1.847 -3.263 1.131
H -1.956 -1.209 1.927
C 2.249 2.409 -1.187
H 0.521 2.482 0.137
H 0.257 -1.342 3.077
C 1.535 3.421 -2.107
O -1.158 -4.210 0.799
H 0.324 -2.178 0.105
C 0.162 -0.068 0.643
C 0.856 1.904 -0.728
H 0.971 -0.217 -1.279
H 1.373 4.370 -1.598
N -3.208 -3.312 1.110
H 0.278 1.784 -2.829
H -3.638 -4.123 0.702
H -0.141 0.600 1.446
H -3.759 -2.487 1.244
C 0.075 -2.046 2.278
C 0.282 2.524 -2.028
H -0.697 2.996 -1.975

### C=C[C@H](O)OC/C=C/c1ccc(N)cc1, C12H15NO2

Harmonic vibrations (cm^-1): 17, 27, 35, 65, 101, 116, 148, 199, 210, 275, 285, 321, 338, 366, 372, 411, 418, 427, 488, 522, 559, 573, 604, 615, 652, 703, 732, 797, 821, 827, 857, 864, 917, 952, 964, 971, 973, 996, 1012, 1021, 1032, 1058, 1088, 1097, 1127, 1146, 1160, 1199, 1236, 1274, 1281, 1310, 1316, 1320, 1328, 1357, 1363, 1394, 1411, 1435, 1459, 1471, 1506, 1559, 1627, 1655, 1673, 1695, 1704, 3044, 3049, 3104, 3130, 3158, 3159, 3168, 3171, 3178, 3184, 3194, 3257, 3571, 3674, 3807
Zero-point energy: 656.0 kJ/mol
Entropy at 298.15 K (vibrations below 60 cm^-1 counted as 60): 515.3 J/(mol K)
Rotational constants (GHz): 1.473, 0.205, 0.200

30
C=C[C@H](O)OC/C=C/c1ccc(N)cc1 C12H15NO2
C -0.951 -0.913 3.734
C -0.318 2.235 -3.655
O 1.483 1.097 -2.644
C -0.135 1.555 -4.785
O 1.006 3.262 -1.942
H 2.485 1.520 -0.878
C -1.492 -2.149 3.383
H -1.073 3.007 -3.585
C 2.144 0.658 -1.454
H -2.875 -3.547 3.890
C -0.169 -0.209 2.829
H 0.616 0.783 -4.850
C 1.274 -0.221 -0.617
H 0.240 0.750 3.120
H 1.505 3.642 -2.671
H 3.016 0.113 -1.812
H 1.304 1.022 1.049
H -1.140 -0.506 4.719
C -1.224 -2.658 2.107
H -0.167 1.699 -1.584
H -0.736 1.763 -5.658
N -2.228 -2.897 4.303
H -0.256 -2.372 0.236
H -1.630 -3.620 1.823
C 0.103 -0.704 1.552
C 0.477 2.035 -2.401
H -2.664 -2.352 5.027
H 0.918 -1.130 -1.088
C 0.932 0.086 0.640
C -0.443 -1.948 1.213

### C=C[C@H](O)OC/C=C\c1ccc(N)cc1, C12H15NO2

Harmonic vibrations (cm^-1): 25, 46, 54, 75, 121, 123, 142, 202, 246, 277, 284, 320, 356, 368, 387, 416, 425, 433, 500, 537, 559, 594, 620, 643, 663, 702, 732, 760, 794, 834, 845, 863, 913, 960, 965, 974, 991, 998, 1011, 1020, 1031, 1053, 1084, 1099, 1102, 1149, 1158, 1206, 1213, 1260, 1277, 1302, 1310, 1317, 1335, 1364, 1380, 1406, 1434, 1445, 1458, 1468, 1514, 1560, 1625, 1655, 1673, 1693, 1696, 3034, 3068, 3120, 3133, 3159, 3160, 3166, 3171, 3178, 3183, 3206, 3257, 3568, 3671, 3805
Zero-point energy: 657.5 kJ/mol
Entropy at 298.15 K (vibrations below 60 cm^-1 counted as 60): 508.1 J/(mol K)
Rotational constants (GHz): 1.387, 0.270, 0.238

30
C=C[C@H](O)OC/C=C\c1ccc(N)cc1 C12H15NO2
H -1.574 2.346 -1.706
C 2.205 -1.677 1.432
H -0.231 -2.760 1.116
H 4.255 2.157 2.255
C 3.309 -0.940 1.832
C 3.320 0.448 1.690
C -0.053 -1.914 0.460
C -4.543 0.787 -2.120
H -5.546 1.177 -2.218
H -4.080 1.943 -0.425
H 2.213 -2.752 1.561
C 1.097 0.326 0.736
C 1.085 -1.067 0.857
H 0.239 0.851 0.341
C -3.744 1.205 -1.142
C -0.855 -1.807 -0.609
H 0.056 -0.114 -1.586
C 2.196 1.070 1.143
H -2.215 0.268 0.037
C -2.332 0.747 -0.940
H -1.645 -2.541 -0.721
H -0.572 -1.361 -2.664
O -1.453 1.855 -0.888
N 4.447 1.193 2.039
C -0.753 -0.825 -1.733
H 2.178 2.148 1.043
H 5.023 0.767 2.746
H -4.207 0.049 -2.833
H 4.168 -1.442 2.260
O -1.987 -0.137 -1.961

### O=C(O)/C(Cc1ccc(F)cc1)=N\O, C9H8FNO3

Harmonic vibrations (cm^-1): 27, 39, 50, 78, 150, 223, 277, 316, 320, 357, 372, 417, 422, 429, 448, 497, 542, 567, 643, 653, 680, 731, 758, 783, 818, 831, 852, 872, 911, 961, 980, 989, 1036, 1111, 1142, 1178, 1210, 1226, 1266, 1315, 1321, 1329, 1348, 1373, 1439, 1451, 1474, 1552, 1645, 1658, 1679, 1814, 3079, 3137, 3179, 3201, 3216, 3218, 3664, 3854
Zero-point energy: 425.3 kJ/mol
Entropy at 298.15 K (vibrations below 60 cm^-1 counted as 60): 463.2 J/(mol K)
Rotational constants (GHz): 1.358, 0.371, 0.338

22
O=C(O)/C(Cc1ccc(F)cc1)=N\O C9H8FNO3
C -1.954 -1.162 -0.861
H 0.176 -0.279 -2.272
F 1.134 3.704 2.233
H 1.451 -1.153 -1.408
H -0.494 -4.285 0.574
C 0.008 1.754 -0.586
H -2.453 -2.575 0.286
C 0.676 0.552 -0.361
C 0.507 -0.624 -1.295
O -1.014 -3.559 0.225
C 1.660 1.494 1.643
C -0.505 -1.600 -0.763
N -0.033 -2.689 -0.283
H 2.016 -0.498 0.945
C 0.983 2.673 1.386
H -0.353 3.764 0.127
C 0.158 2.826 0.287
H 2.296 1.420 2.512
C 1.496 0.434 0.761
O -2.245 -0.234 -1.565
O -2.867 -1.811 -0.142
H -0.645 1.847 -1.442

### C[C@H](C=O)O[N+](=O)[O-], C3H5NO4

Harmonic vibrations (cm^-1): 64, 86, 142, 211, 236, 283, 371, 412, 447, 662, 722, 774, 872, 901, 927, 979, 1097, 1151, 1176, 1304, 1326, 1359, 1405, 1417, 1497, 1509, 1709, 1796, 2939, 3059, 3108, 3145, 3156
Zero-point energy: 240.7 kJ/mol
Entropy at 298.15 K (vibrations below 60 cm^-1 counted as 60): 373.5 J/(mol K)
Rotational constants (GHz): 3.751, 1.486, 1.146

13
C[C@H](C=O)O[N+](=O)[O-] C3H5NO4
C -0.110 0.150 -1.681
O -1.903 -1.282 2.205
C 1.384 0.053 0.308
C -0.025 0.334 -0.179
H 0.168 -0.864 -1.961
O -0.424 0.310 2.323
H -1.121 0.347 -2.027
O 2.282 0.833 0.134
H 1.540 -0.931 0.785
O -0.954 -0.622 0.363
N -1.103 -0.515 1.761
H -0.311 1.340 0.119
H 0.577 0.849 -2.152